Calculated positions (Å), a relaxed molecule. Atoms in the order of the SMILES, hydrogens last

Positions:
O1 1.162 0.817 -3.383
N2 0.152 0.160 -2.665
C3 0.000 0.637 -1.489
S4 0.903 1.949 -0.754
C5 -1.077 0.021 -0.637
C6 -0.588 -0.381 0.707
C7 -0.857 0.056 1.962
C8 -0.028 -0.712 2.843
C9 0.678 -1.552 2.049
O10 0.351 -1.366 0.742
H11 1.156 0.346 -4.219
H12 1.605 2.235 -1.855
H13 -1.474 -0.833 -1.184
H14 -1.881 0.746 -0.500
H15 -1.554 0.831 2.225
H16 0.032 -0.646 3.914
H17 1.417 -2.307 2.245

SMILES: O/N=C(\S)Cc1ccco1